**Reaction energies, computed (gas phase, 298.15 K, ±3 kJ/mol)**

reaction: type, heat of reaction (kJ/mol), Gibbs energy of reaction (kJ/mol)
Cc1cccc(CN)c1 + nitric acid (O[N+](=O)[O-]) = Cc1cc(CN)cc([N+](=O)[O-])c1 + water (O): nitration of the aromatic ring with nitric acid, -130.5, -124.4